Computed proton affinities (isolated molecules, 298.15 K, ±2 kJ/mol):

**CC(C)(C)CC(=NO)S(C)(=O)=O**

ion formed,atom,proton affinity (kJ/mol)
CC(C)(C)CC(=[NH+]O)S(C)(=O)=O,N,835.0
CC(C)(C)CC(=NO)S(C)(=O)=[OH+],O,821.6

**CC(C)(C)CC(C=O)=NO**

ion formed,atom,proton affinity (kJ/mol)
CC(C)(C)CC(C=O)=[NH+]O,N,844.1
CC(C)(C)CC(C=[OH+])=NO,O,811.5